## Computed heats of reaction (isolated molecules, 298.15 K, from a machine-learned potential, ±2 kJ/mol)

reaction	ΔH (kJ/mol)	ΔG (kJ/mol)
CS(=O)(=O)C=CCl + Br → CS(=O)(=O)C(Br)CCl	-62.3	-17.0
CS(=O)(=O)C=CCl + ClCl → O=S(=O)(C=CCl)CCl + Cl	-81.6	-78.1
CS(=O)(=O)C=CF + Br → CS(=O)(=O)CC(F)Br	-76.4	-31.4
CS(=O)(=O)C=CF + Br → CS(=O)(=O)C(Br)CF	-59.9	-14.5
CS(=O)(=O)C=CN + BrBr → CS(=O)(=O)C(Br)C(N)Br	-80.6	-32.8
CS(=O)(=O)C=CN + O → CS(=O)(=O)C(O)CN	-22.3	26.1